Distorted molecules, calculated positions (Å), relaxed positions (Å), forces (meV/Å, ±9) and work on the way back, half of force times distance (meV). Atoms in the order of the SMILES, hydrogens last

# CO[C@H]1CCC=C[C@@H]1CC#N

C1: at (2.322, -1.072, 1.097); relaxed (2.430, -1.090, 1.065); force (4851, -640, -1006); work (284)
O2: at (1.837, -0.538, -0.059); relaxed (1.757, -0.688, -0.109); force (-1565, -932, -2310); work (190)
C3: at (0.499, -0.064, 0.047); relaxed (0.511, -0.063, 0.148); force (1988, 1793, 6541); work (343)
C4: at (0.638, 1.368, 0.531); relaxed (0.656, 1.388, 0.580); force (-123, 1880, 940); work (41)
C5: at (-0.701, 2.061, 0.919); relaxed (-0.709, 1.971, 0.928); force (-515, -5803, 1413); work (270)
C6: at (-1.722, 1.716, -0.103); relaxed (-1.732, 1.629, -0.115); force (2690, -4505, -3578); work (204)
C7: at (-1.532, 0.681, -1.110); relaxed (-1.541, 0.693, -1.046); force (3221, 3982, 6033); work (202)
C8: at (-0.224, -0.104, -1.157); relaxed (-0.297, -0.148, -1.136); force (-2798, -220, -1775); work (88)
C9: at (-0.517, -1.503, -1.458); relaxed (-0.626, -1.603, -1.496); force (386, -5206, 88); work (238)
C10: at (-1.504, -2.215, -0.552); relaxed (-1.448, -2.252, -0.472); force (-3425, -4050, 7851); work (293)
N11: at (-2.132, -2.840, 0.397); relaxed (-2.082, -2.744, 0.359); force (4615, 4792, -7492); work (488)
H12: at (3.336, -1.643, 0.794); relaxed (3.342, -1.591, 0.753); force (-2122, 1303, 727); work (13)
H13: at (1.785, -1.768, 1.653); relaxed (1.817, -1.785, 1.646); force (-1705, -1120, 523); work (-20)
H14: at (2.605, -0.244, 1.694); relaxed (2.694, -0.240, 1.697); force (492, 541, 1336); work (25)
H15: at (0.046, -0.548, 1.055); relaxed (-0.017, -0.620, 0.937); force (166, 233, -2731); work (148)
H16: at (1.068, 2.019, -0.267); relaxed (1.107, 1.945, -0.244); force (213, -641, 579); work (35)
H17: at (1.241, 1.386, 1.482); relaxed (1.329, 1.464, 1.434); force (-100, 76, -1266); work (29)
H18: at (-0.519, 3.025, 1.140); relaxed (-0.639, 3.054, 1.033); force (200, 3470, 326); work (21)
H19: at (-1.033, 1.570, 1.972); relaxed (-1.045, 1.593, 1.898); force (446, 1045, -2154); work (89)
H20: at (-2.667, 2.056, -0.115); relaxed (-2.669, 2.173, -0.098); force (-3031, 1754, 254); work (108)
H21: at (-2.213, 0.478, -1.817); relaxed (-2.318, 0.500, -1.777); force (-2581, -615, -2208); work (85)
H22: at (0.343, 0.248, -1.985); relaxed (0.342, 0.226, -1.943); force (911, 501, -578); work (-18)
H23: at (0.458, -2.239, -1.501); relaxed (0.298, -2.170, -1.603); force (-2244, 1993, 188); work (239)
H24: at (-1.055, -1.688, -2.351); relaxed (-1.162, -1.645, -2.443); force (33, 365, -1696); work (84)

Sum of the work: 3477 meV. Energy above the relaxed shape: 3679 meV

# C=C/C=C\[C@H]1C[C@@H]1c1ccc(F)cc1

C1: at (2.982, 0.847, 3.626); relaxed (2.982, 0.847, 3.626); force (-3, 3, 12); work (0)
C2: at (2.089, 0.324, 2.776); relaxed (2.089, 0.324, 2.776); force (-10, 2, 32); work (0)
C3: at (0.730, -0.015, 3.164); relaxed (0.730, -0.015, 3.164); force (19, 20, 11); work (0)
C4: at (-0.219, -0.518, 2.358); relaxed (-0.219, -0.518, 2.358); force (-7, -8, -21); work (0)
C5: at (-0.087, -0.825, 0.926); relaxed (-0.087, -0.825, 0.926); force (4, -9, -6); work (0)
C6: at (-0.898, -1.961, 0.343); relaxed (-0.898, -1.961, 0.343); force (36, 19, -39); work (0)
C7: at (-1.261, -0.547, 0.012); relaxed (-1.261, -0.547, 0.012); force (-8, 42, 35); work (0)
C8: at (-1.018, -0.001, -1.353); relaxed (-1.018, -0.001, -1.353); force (56, 129, -242); work (0)
C9: at (-1.430, -0.699, -2.487); relaxed (-1.430, -0.699, -2.487); force (-1, -15, -1); work (0)
C10: at (-1.230, -0.182, -3.763); relaxed (-1.230, -0.182, -3.763); force (122, 220, 202); work (0)
C11: at (-0.608, 1.047, -3.883); relaxed (-0.608, 1.047, -3.883); force (796, 1470, 776); work (0)
F12: at (-0.404, 1.555, -5.111); relaxed (-0.404, 1.555, -5.111); force (-81, -133, -254); work (0)
C13: at (-0.144, 1.846, -2.794); relaxed (-0.183, 1.771, -2.783); force (-3173, -6242, 947); work (301)
C14: at (-0.393, 1.236, -1.518); relaxed (-0.393, 1.236, -1.518); force (594, 1261, -1066); work (0)
H15: at (2.723, 1.042, 4.659); relaxed (2.723, 1.042, 4.659); force (3, -6, -18); work (0)
H16: at (3.985, 1.091, 3.309); relaxed (3.985, 1.091, 3.309); force (-2, -2, 1); work (0)
H17: at (2.387, 0.145, 1.751); relaxed (2.387, 0.145, 1.751); force (0, -3, -19); work (0)
H18: at (0.473, 0.166, 4.202); relaxed (0.473, 0.166, 4.202); force (10, -2, -6); work (0)
H19: at (-1.196, -0.718, 2.785); relaxed (-1.196, -0.718, 2.785); force (-8, 0, 4); work (0)
H20: at (0.883, -0.672, 0.476); relaxed (0.883, -0.672, 0.476); force (-11, -1, 4); work (0)
H21: at (-0.429, -2.549, -0.433); relaxed (-0.429, -2.549, -0.433); force (-4, -4, 14); work (0)
H22: at (-1.538, -2.510, 1.016); relaxed (-1.538, -2.510, 1.016); force (-14, -6, 10); work (0)
H23: at (-2.139, -0.158, 0.515); relaxed (-2.139, -0.158, 0.515); force (11, -1, -13); work (0)
H24: at (-1.913, -1.660, -2.373); relaxed (-1.913, -1.660, -2.373); force (-7, -15, 7); work (0)
H25: at (-1.542, -0.713, -4.648); relaxed (-1.542, -0.713, -4.648); force (14, 30, -30); work (0)
H26: at (0.304, 2.724, -2.924); relaxed (0.304, 2.724, -2.924); force (1692, 3320, -476); work (0)
H27: at (-0.064, 1.782, -0.644); relaxed (-0.064, 1.782, -0.644); force (-29, -70, 135); work (0)

Sum of the work: 301 meV. Energy above the relaxed shape: 289 meV

# CON(B(O)O)C(=O)O

C1: at (1.382, -1.431, 0.271); relaxed (1.338, -1.434, 0.235); force (3322, 2595, -4492); work (4)
O2: at (1.212, -0.006, 0.343); relaxed (1.217, -0.014, 0.383); force (3379, 216, 1362); work (35)
N3: at (0.060, 0.450, -0.167); relaxed (-0.029, 0.407, -0.098); force (-1445, -7510, 11967); work (639)
B4: at (-1.090, 0.254, 0.686); relaxed (-1.201, 0.324, 0.769); force (-3528, 516, 2814); work (331)
O5: at (-0.917, -0.389, 1.937); relaxed (-1.025, -0.301, 1.961); force (176, 678, -2075); work (-5)
O6: at (-2.291, 0.841, 0.363); relaxed (-2.386, 0.827, 0.371); force (1323, -1158, 379); work (-53)
C7: at (0.055, 1.050, -1.147); relaxed (0.006, 1.072, -1.310); force (-1941, 9354, -21218); work (1880)
O8: at (-1.096, 1.471, -2.022); relaxed (-0.993, 1.511, -1.832); force (5473, -1991, 5588); work (773)
O9: at (1.359, 1.163, -1.888); relaxed (1.214, 1.191, -1.852); force (-11556, 3789, -6037); work (782)
H10: at (0.711, -1.816, 0.840); relaxed (0.585, -1.934, 0.840); force (-4155, -2979, 3357); work (438)
H11: at (2.382, -1.693, 0.549); relaxed (2.332, -1.676, 0.600); force (479, 439, 699); work (10)
H12: at (1.355, -1.686, -0.784); relaxed (1.238, -1.716, -0.813); force (-590, -436, -85); work (42)
H13: at (-1.726, -0.455, 2.458); relaxed (-1.839, -0.312, 2.466); force (138, 203, -458); work (5)
H14: at (-2.294, 1.175, -0.555); relaxed (-2.302, 1.218, -0.513); force (355, 139, -240); work (-3)
H15: at (1.882, 0.904, -1.313); relaxed (1.847, 0.837, -1.208); force (8571, -3855, 8436); work (422)

Sum of the work: 5298 meV. Energy above the relaxed shape: 5240 meV

# O=C1[C@H](F)CC[C@@H]1OC(F)(F)F

O1: at (-0.949, 1.894, 1.050); relaxed (-0.892, 1.936, 0.979); force (2348, -1363, -3768); work (172)
C2: at (-0.295, 1.279, 0.152); relaxed (-0.286, 1.245, 0.210); force (-2386, 326, 5511); work (144)
C3: at (0.321, 1.717, -1.151); relaxed (0.283, 1.689, -1.148); force (-2748, -1445, -716); work (71)
F4: at (-0.849, 1.986, -1.933); relaxed (-0.804, 2.014, -1.947); force (757, 337, 243); work (20)
C5: at (0.871, 0.389, -1.664); relaxed (0.969, 0.448, -1.690); force (4159, 2430, -3008); work (315)
C6: at (0.107, -0.728, -1.077); relaxed (0.191, -0.722, -1.074); force (4243, -2411, 1995); work (174)
C7: at (-0.063, -0.286, 0.372); relaxed (-0.016, -0.256, 0.357); force (1816, 3026, -3149); work (112)
O8: at (-1.075, -0.914, 0.959); relaxed (-1.094, -0.920, 1.002); force (-2753, -876, 1560); work (62)
C9: at (-0.891, -1.350, 2.167); relaxed (-0.837, -1.373, 2.238); force (1564, -998, 4341); work (208)
F10: at (-0.477, -0.335, 3.164); relaxed (-0.450, -0.410, 3.072); force (-669, -2338, -2908); work (212)
F11: at (0.073, -2.372, 2.242); relaxed (0.141, -2.292, 2.240); force (-693, 2028, -355); work (58)
F12: at (-1.957, -1.920, 2.684); relaxed (-1.933, -1.933, 2.707); force (-217, 741, -642); work (-15)
H13: at (0.919, 2.596, -1.099); relaxed (0.914, 2.571, -1.065); force (570, 444, -194); work (-10)
H14: at (1.969, 0.453, -1.278); relaxed (2.005, 0.435, -1.348); force (-1593, -669, -565); work (-3)
H15: at (1.009, 0.440, -2.878); relaxed (0.971, 0.445, -2.777); force (-595, -312, 3050); work (165)
H16: at (-0.758, -0.890, -1.576); relaxed (-0.783, -0.827, -1.553); force (-2929, -467, -1174); work (8)
H17: at (0.734, -1.721, -1.074); relaxed (0.713, -1.672, -1.134); force (-1248, 1769, -316); work (66)
H18: at (0.862, -0.357, 0.926); relaxed (0.908, -0.379, 0.928); force (372, -221, 94); work (11)

Sum of the work: 1770 meV. Energy above the relaxed shape: 1838 meV